# Deprotonation enthalpies, calculated (isolated molecules, 298.15 K, from a machine-learned potential, ±0.5 kcal/mol)

## C#CCC(N)CBr

ion formed: atom, deprotonation enthalpy (kcal/mol)
[C-]#CCC(N)CBr: C, 370.7

## OC1CCCC(C2CC2)N1

[O-]C1CCCC(C2CC2)N1: O, 369.1
OC1CCCC(C2CC2)[N-]1: N, 378.3

## CS(=O)(=O)C1CCN(C#N)C1

CS(=O)(=O)[C-]1CCN(C#N)C1: C, 353.0
[CH2-]S(=O)(=O)C1CCN(C#N)C1: C, 353.5

## CCC1CCCC(CN)N1

CCC1CCCC(CN)[N-]1: N, 381.8
CCC1CCCC(C[NH-])N1: N, 391.2

## O=C(O)CCN=C=S

O=C([O-])CCN=C=S: O, 332.2

## COP(=O)(O)OCS(C)=O

COP(=O)([O-])OCS(C)=O: O, 324.8
COP(=O)(O)O[CH-]S(C)=O: C, 354.4